Conformers (computed, gas phase, atoms numbered as in the SMILES, hydrogens last, machine-learned potential, ±0.4 kJ/mol)

N#C[C@@H]1O[C@@H]1CCO:

conformer: shape | energy above the lowest (kJ/mol)
- 1: O4-C5-C6-C7 -160°; C5-C6-C7-O8 57°; C6-C7-O8-H15 60° | 0.00
- 2: O4-C5-C6-C7 75°; C5-C6-C7-O8 62°; C6-C7-O8-H15 -176° | 1.15
- 3: O4-C5-C6-C7 -155°; C5-C6-C7-O8 -59°; C6-C7-O8-H15 179° | 2.13
- 4: O4-C5-C6-C7 66°; C5-C6-C7-O8 -72°; C6-C7-O8-H15 45°; hydrogen bond O8-H···O4 2.16 Å | 4.38
- 5: O4-C5-C6-C7 -160°; C5-C6-C7-O8 -59°; C6-C7-O8-H15 -75° | 4.84

15
N#C[C@@H]1O[C@@H]1CCO conformer 1, 0.00 kJ/mol
N -1.970 1.832 1.062
C -0.868 1.787 0.713
C 0.513 1.673 0.289
O 0.751 1.802 -1.111
C 0.918 0.513 -0.514
C -0.055 -0.554 -0.912
C -0.090 -1.687 0.103
O -0.400 -1.240 1.410
H 1.228 2.165 0.934
H 1.955 0.210 -0.415
H 0.234 -0.953 -1.886
H -1.046 -0.113 -1.024
H -0.793 -2.454 -0.230
H 0.892 -2.154 0.181
H -1.267 -0.827 1.400

15
N#C[C@@H]1O[C@@H]1CCO conformer 2, 1.15 kJ/mol
N 1.660 1.641 2.703
C 1.357 1.695 1.589
C 1.004 1.753 0.183
O -0.389 1.718 -0.114
C 0.408 0.583 -0.476
C 0.115 -0.689 0.258
C -1.163 -1.323 -0.248
O -0.962 -1.640 -1.619
H 1.584 2.461 -0.394
H 0.573 0.494 -1.543
H 0.024 -0.487 1.326
H 0.944 -1.384 0.112
H -1.382 -2.222 0.332
H -1.992 -0.621 -0.128
H -1.782 -1.980 -1.980

15
N#C[C@@H]1O[C@@H]1CCO conformer 3, 2.13 kJ/mol
N 2.857 1.010 -0.709
C 1.733 1.237 -0.859
C 0.320 1.487 -1.063
O -0.331 2.261 -0.059
C -0.666 0.875 -0.159
C -0.246 -0.009 0.977
C -0.084 -1.446 0.530
O -1.336 -1.871 0.005
H 0.046 1.723 -2.082
H -1.646 0.689 -0.580
H -1.001 0.043 1.762
H 0.695 0.355 1.388
H 0.213 -2.064 1.380
H 0.698 -1.513 -0.232
H -1.252 -2.776 -0.297

15
N#C[C@@H]1O[C@@H]1CCO conformer 4, 4.38 kJ/mol
N -2.738 1.116 -1.623
C -2.254 0.249 -1.032
C -1.654 -0.860 -0.318
O -1.122 -0.563 0.971
C -0.203 -0.894 -0.086
C 0.730 0.192 -0.529
C 1.712 0.555 0.577
O 1.098 1.265 1.633
H -2.208 -1.786 -0.381
H 0.233 -1.880 0.034
H 0.171 1.082 -0.820
H 1.277 -0.167 -1.403
H 2.205 -0.350 0.949
H 2.484 1.211 0.180
H 0.268 0.832 1.849

N#C[C@@H]1O[C@H]1CCO:

- 1: O4-C5-C6-C7 -77°; C5-C6-C7-O8 -64°; C6-C7-O8-H15 175° | 0.00
- 2: O4-C5-C6-C7 157°; C5-C6-C7-O8 -64°; C6-C7-O8-H15 177° | 0.10
- 3: O4-C5-C6-C7 42°; C5-C6-C7-O8 73°; C6-C7-O8-H15 174° | 0.14
- 4: O4-C5-C6-C7 28°; C5-C6-C7-O8 -70°; C6-C7-O8-H15 60°; hydrogen bond O8-H···O4 2.10 Å | 0.37
- 5: O4-C5-C6-C7 -67°; C5-C6-C7-O8 72°; C6-C7-O8-H15 -48°; hydrogen bond O8-H···O4 2.18 Å | 1.14

15
N#C[C@@H]1O[C@H]1CCO conformer 1, 0.00 kJ/mol
N 1.091 3.967 0.714
C 1.166 2.820 0.594
C 1.261 1.379 0.473
O 1.151 0.854 -0.847
C 0.088 0.591 0.077
C -0.062 -0.837 0.503
C -0.729 -1.660 -0.579
O -2.044 -1.148 -0.742
H 2.022 0.922 1.092
H -0.823 1.132 -0.148
H -0.667 -0.883 1.410
H 0.921 -1.254 0.722
H -0.754 -2.711 -0.283
H -0.159 -1.574 -1.508
H -2.462 -1.598 -1.477

15
N#C[C@@H]1O[C@H]1CCO conformer 2, 0.10 kJ/mol
N -0.512 -0.005 3.758
C 0.019 -0.160 2.743
C 0.661 -0.359 1.459
O 1.775 0.489 1.183
C 0.576 0.680 0.431
C 0.620 0.318 -1.023
C -0.761 0.014 -1.564
O -1.238 -1.136 -0.879
H 0.763 -1.391 1.151
H 0.040 1.587 0.693
H 1.055 1.145 -1.586
H 1.263 -0.552 -1.153
H -1.428 0.866 -1.398
H -0.702 -0.169 -2.639
H -2.129 -1.326 -1.176

15
N#C[C@@H]1O[C@H]1CCO conformer 3, 0.14 kJ/mol
N 2.863 -2.441 1.307
C 1.964 -1.745 1.097
C 0.855 -0.852 0.825
O -0.439 -1.460 0.818
C 0.096 -0.998 -0.423
C -0.616 0.142 -1.097
C -1.073 1.258 -0.183
O 0.072 1.997 0.232
H 0.914 0.121 1.291
H 0.405 -1.805 -1.079
H -1.491 -0.271 -1.602
H 0.036 0.555 -1.868
H -1.600 0.841 0.679
H -1.763 1.901 -0.732
H -0.224 2.757 0.737

15
N#C[C@@H]1O[C@H]1CCO conformer 4, 0.37 kJ/mol
N 0.885 -1.694 -3.505
C 0.509 -1.319 -2.478
C 0.055 -0.865 -1.179
O -0.817 0.266 -1.189
C 0.509 0.431 -0.656
C 0.638 0.710 0.816
C -0.488 0.144 1.668
O -1.712 0.818 1.464
H -0.223 -1.658 -0.497
H 1.153 1.003 -1.314
H 1.598 0.311 1.152
H 0.667 1.791 0.962
H -0.600 -0.933 1.503
H -0.238 0.279 2.718
H -1.936 0.716 0.534

C=C(C)CC(OC)(OC)[N+](=O)[O-]:

- 1: C1-C2-C4-C5 -127°; C2-C4-C5-O6 48°; C4-C5-O6-C7 53°; C4-C5-O8-C9 174°; C4-C5-N10-O11 -149° | 0.00
- 2: C1-C2-C4-C5 97°; C2-C4-C5-O6 55°; C4-C5-O6-C7 168°; C4-C5-O8-C9 31°; C4-C5-N10-O11 117° | 2.28
- 3: C1-C2-C4-C5 -6°; C2-C4-C5-O6 -178°; C4-C5-O6-C7 175°; C4-C5-O8-C9 53°; C4-C5-N10-O11 129° | 4.75
- 4: C1-C2-C4-C5 122°; C2-C4-C5-O6 -42°; C4-C5-O6-C7 -161°; C4-C5-O8-C9 -41°; C4-C5-N10-O11 50° | 5.52

NC[C@@H]1CCC[C@H](O[N+](=O)[O-])C1:

- 1: H13-N1-C2-C3 72°; N1-C2-C3-C4 -174°; C6-C7-O8-N9 77°; C7-O8-N9-O10 -175°; C2 on C3 equatorial; O8 on C7 equatorial | 0.00
- 2: H13-N1-C2-C3 172°; N1-C2-C3-C4 -62°; C6-C7-O8-N9 162°; C7-O8-N9-O10 175°; C2 on C3 equatorial; O8 on C7 equatorial | 0.14
- 3: H13-N1-C2-C3 -173°; N1-C2-C3-C4 -176°; C6-C7-O8-N9 162°; C7-O8-N9-O10 -6°; C2 on C3 equatorial; O8 on C7 equatorial | 0.51
- 4: H13-N1-C2-C3 173°; N1-C2-C3-C4 -63°; C6-C7-O8-N9 77°; C7-O8-N9-O10 6°; C2 on C3 equatorial; O8 on C7 equatorial | 0.55
- 5: H13-N1-C2-C3 62°; N1-C2-C3-C4 -63°; C6-C7-O8-N9 78°; C7-O8-N9-O10 -176°; C2 on C3 equatorial; O8 on C7 equatorial | 1.51